## Conformers (calculated, isolated molecules, atoms numbered as in the SMILES, hydrogens last, machine-learned potential, ±0.1 kcal/mol)

### CP(C)(=O)COC(F)(F)F

conformer: shape | relative energy (kcal/mol)
1: C1-P2-C5-O6 -55°; P2-C5-O6-C7 179°; C5-O6-C7-F8 -61° | 0.00
2: C1-P2-C5-O6 -165°; P2-C5-O6-C7 -174°; C5-O6-C7-F8 -179° | 2.41
3: C1-P2-C5-O6 33°; P2-C5-O6-C7 91°; C5-O6-C7-F8 178° | 4.30

### O=C(Nc1ccccn1)[C@H]1CCC[C@H]2CCCC[C@H]21

1: O1-C2-N3-C4 -1°; C2-N3-C4-C5 0°; O1-C2-C10-C11 171°; C2 on C10 equatorial; C15 on C14 equatorial; C18 on C19 axial; C13 on C14 axial; C10 on C19 equatorial | 0.00
2: O1-C2-N3-C4 -167°; C2-N3-C4-C5 178°; O1-C2-C10-C11 -112°; C2 on C10 equatorial; C15 on C14 equatorial; C18 on C19 axial; C13 on C14 axial; C10 on C19 equatorial | 6.18
3: O1-C2-N3-C4 -6°; C2-N3-C4-C5 6°; O1-C2-C10-C11 -24° | 6.19
4: O1-C2-N3-C4 -168°; C2-N3-C4-C5 6°; O1-C2-C10-C11 -118°; C2 on C10 equatorial; C15 on C14 equatorial; C18 on C19 axial; C13 on C14 axial; C10 on C19 equatorial | 7.61

### O=C(Nc1ccccn1)[C@H]1CCC[C@@H]2CCCC[C@H]21

1: O1-C2-N3-C4 0°; C2-N3-C4-C5 1°; O1-C2-C10-C11 -63°; C2 on C10 axial; C15 on C14 equatorial; C18 on C19 equatorial; C13 on C14 equatorial; C10 on C19 equatorial | 0.00
2: O1-C2-N3-C4 -1°; C2-N3-C4-C5 -1°; O1-C2-C10-C11 113°; C2 on C10 axial; C15 on C14 equatorial; C18 on C19 equatorial; C13 on C14 equatorial; C10 on C19 equatorial | 2.60
3: O1-C2-N3-C4 -177°; C2-N3-C4-C5 -178°; O1-C2-C10-C11 -101°; C2 on C10 axial; C15 on C14 equatorial; C18 on C19 equatorial; C13 on C14 equatorial; C10 on C19 equatorial | 5.05
4: O1-C2-N3-C4 -4°; C2-N3-C4-C5 6°; O1-C2-C10-C11 -49° | 5.15
5: O1-C2-N3-C4 -4°; C2-N3-C4-C5 6°; O1-C2-C10-C11 -39° | 5.64

### O=C(Nc1ccccn1)[C@H]1CCC[C@@H]2CCCC[C@@H]21

1: O1-C2-N3-C4 1°; C2-N3-C4-C5 2°; O1-C2-C10-C11 -116°; C2 on C10 axial; C15 on C14 equatorial; C18 on C19 axial; C13 on C14 axial; C10 on C19 equatorial | 0.00
2: O1-C2-N3-C4 -1°; C2-N3-C4-C5 -1°; O1-C2-C10-C11 -13°; C2 on C10 axial; C15 on C14 equatorial; C18 on C19 axial; C13 on C14 axial; C10 on C19 equatorial | 0.00
3: O1-C2-N3-C4 1°; C2-N3-C4-C5 0°; O1-C2-C10-C11 -71° | 4.15
4: O1-C2-N3-C4 0°; C2-N3-C4-C5 0°; O1-C2-C10-C11 -68° | 4.15
5: O1-C2-N3-C4 2°; C2-N3-C4-C5 1°; O1-C2-C10-C11 151° | 5.04

### C=CCCC(=N)CC(C)=O

1: C1-C2-C3-C4 -125°; C2-C3-C4-C5 63°; C3-C4-C5-N6 -113°; C4-C5-C7-C8 -94°; C5-C7-C8-C9 -72° | 0.00
2: C1-C2-C3-C4 -122°; C2-C3-C4-C5 55°; C3-C4-C5-N6 -123°; C4-C5-C7-C8 74°; C5-C7-C8-C9 90° | 0.78
3: C1-C2-C3-C4 10°; C2-C3-C4-C5 64°; C3-C4-C5-N6 -132°; C4-C5-C7-C8 -90°; C5-C7-C8-C9 -70° | 0.93
4: C1-C2-C3-C4 -3°; C2-C3-C4-C5 -62°; C3-C4-C5-N6 144°; C4-C5-C7-C8 -68°; C5-C7-C8-C9 -86° | 1.08
5: C1-C2-C3-C4 2°; C2-C3-C4-C5 64°; C3-C4-C5-N6 -147°; C4-C5-C7-C8 64°; C5-C7-C8-C9 163° | 1.28

### C=C[C@H](OC)O/C=C/c1ccc(OC)cc1

1: C1-C2-C3-O4 -7°; C2-C3-O4-C5 172°; C2-C3-O6-C7 62°; C3-O6-C7-C8 -172°; C7-C8-C9-C10 -163° | 0.00
2: C1-C2-C3-O4 -8°; C2-C3-O4-C5 172°; C2-C3-O6-C7 61°; C3-O6-C7-C8 -171°; C7-C8-C9-C10 -159° | 0.04
3: C1-C2-C3-O4 140°; C2-C3-O4-C5 173°; C2-C3-O6-C7 67°; C3-O6-C7-C8 179°; C7-C8-C9-C10 166° | 0.21
4: C1-C2-C3-O4 142°; C2-C3-O4-C5 172°; C2-C3-O6-C7 68°; C3-O6-C7-C8 174°; C7-C8-C9-C10 157° | 0.38
5: C1-C2-C3-O4 131°; C2-C3-O4-C5 -61°; C2-C3-O6-C7 -172°; C3-O6-C7-C8 -177°; C7-C8-C9-C10 -22° | 0.72